## Effects of one substituent (computed, gas phase, 298.15 K, machine-learned potential, ±0.5 kcal/mol)

### Bond dissociation enthalpy

substituent,molecule,product,bond dissociation enthalpy (kcal/mol)
4-methylphenyl,Cc1ccc(CC(F)CN)cc1,Cc1ccc(CC(F)C[NH])cc1 + [H],100.2
trifluoromethoxy,NCC(F)COC(F)(F)F,[NH]CC(F)COC(F)(F)F + [H],100.3
ethynyl,C#CCC(F)CN,C#CCC(F)C[NH] + [H],100.9
allyl,C=CCCC(F)CN,C=CCCC(F)C[NH] + [H],101.0
difluoromethyl,NCC(F)CC(F)F,[NH]CC(F)CC(F)F + [H],101.2

substituent,molecule,product,bond dissociation enthalpy (kcal/mol)
phenyl,O=CCC(=O)OCc1ccccc1,O=CCC(=O)O[CH]c1ccccc1 + [H],86.9
carboxy,O=CCC(=O)OCC(=O)O,O=CCC(=O)O[CH]C(=O)O + [H],94.0
mercapto,O=CCC(=O)OCS,O=CCC(=O)O[CH]S + [H],98.2
aminomethyl,NCCOC(=O)CC=O,NC[CH]OC(=O)CC=O + [H],99.9
trifluoromethyl,O=CCC(=O)OCC(F)(F)F,O=CCC(=O)O[CH]C(F)(F)F + [H],100.4

### Hydrolysis of the C(=O)-N bond with O

substituent,molecule,product,reaction enthalpy (kcal/mol)
nitro,O=CN(COC(F)(F)F)C[N+](=O)[O-],O=CO + O=[N+]([O-])CNCOC(F)(F)F,2.1
hydroxy,O=CN(CO)COC(F)(F)F,O=CO + OCNCOC(F)(F)F,2.8
methyl,CCN(C=O)COC(F)(F)F,CCNCOC(F)(F)F + O=CO,4.5
methoxycarbonyl,COC(=O)CN(C=O)COC(F)(F)F,COC(=O)CNCOC(F)(F)F + O=CO,4.7
H,CN(C=O)COC(F)(F)F,CNCOC(F)(F)F + O=CO,4.7